Conformers (calculated, isolated molecules, atoms numbered as in the SMILES, hydrogens last, machine-learned potential, ±0.1 kcal/mol)

N#Cc1ccc(C[C@@H](O)Oc2ccccc2)cc1:

conformer: shape, relative energy (kcal/mol)
1: C5-C6-C7-C8 94°; C6-C7-C8-O9 -58°; C7-C8-O9-H24 57°; C7-C8-O10-C11 163°; C8-O10-C11-C12 12°, 0.00
2: C5-C6-C7-C8 -92°; C6-C7-C8-O9 171°; C7-C8-O9-H24 61°; C7-C8-O10-C11 160°; C8-O10-C11-C12 17°, 0.59

N#Cc1ccc(C[C@@H](O)c2ccc(N)cc2)cc1:

1: C5-C6-C7-C8 88°; C6-C7-C8-O9 174°; C7-C8-O9-H24 172°; C7-C8-C10-C11 103°; C12-C13-N14-H27 25°, 0.00
2: C5-C6-C7-C8 82°; C6-C7-C8-O9 -67°; C7-C8-O9-H24 173°; C7-C8-C10-C11 91°; C12-C13-N14-H27 26°, 0.14
3: C5-C6-C7-C8 93°; C6-C7-C8-O9 -61°; C7-C8-O9-H24 54°; C7-C8-C10-C11 67°; C12-C13-N14-H27 157°, 1.27

N#Cc1ccc(C[C@@H](O)c2cccs2)cc1:

1: C5-C6-C7-C8 92°; C6-C7-C8-O9 177°; C7-C8-O9-H22 173°; C7-C8-C10-C11 104°, 0.00
2: C5-C6-C7-C8 -97°; C6-C7-C8-O9 -67°; C7-C8-O9-H22 172°; C7-C8-C10-C11 -87°, 0.60
3: C5-C6-C7-C8 94°; C6-C7-C8-O9 178°; C7-C8-O9-H22 171°; C7-C8-C10-C11 -73°, 0.70
4: C5-C6-C7-C8 95°; C6-C7-C8-O9 65°; C7-C8-O9-H22 175°; C7-C8-C10-C11 116°, 1.02
5: C5-C6-C7-C8 83°; C6-C7-C8-O9 60°; C7-C8-O9-H22 -54°; C7-C8-C10-C11 97°, 1.71

NC(=O)[C@@H](O)CCF:

1: H9-N1-C2-O3 -4°; N1-C2-C4-O5 7°; C2-C4-O5-H12 90°; C2-C4-C6-C7 -58°; C4-C6-C7-F8 -60°, 0.00
2: H9-N1-C2-O3 180°; N1-C2-C4-O5 -1°; C2-C4-O5-H12 167°; C2-C4-C6-C7 166°; C4-C6-C7-F8 59°, 0.03
3: H9-N1-C2-O3 -1°; N1-C2-C4-O5 -178°; C2-C4-O5-H12 -6°; C2-C4-C6-C7 101°; C4-C6-C7-F8 -66°; hydrogen bond O5-H···O3 1.92 Å, 0.80
4: H9-N1-C2-O3 -14°; N1-C2-C4-O5 178°; C2-C4-O5-H12 -5°; C2-C4-C6-C7 -58°; C4-C6-C7-F8 72°; hydrogen bond O5-H···O3 1.94 Å, 1.62
5: H9-N1-C2-O3 -1°; N1-C2-C4-O5 178°; C2-C4-O5-H12 -1°; C2-C4-C6-C7 -177°; C4-C6-C7-F8 -177°; hydrogen bond O5-H···O3 1.95 Å, 2.13